## Computed conformers (isolated molecules, atoms numbered as in the SMILES, hydrogens last, machine-learned potential, ±0.4 kJ/mol)

### BrC/C=C\Cc1ccccc1

conformer,shape,energy above the lowest (kJ/mol)
1,Br1-C2-C3-C4 -106°; C3-C4-C5-C6 116°; C4-C5-C6-C7 -62°,0.00
2,Br1-C2-C3-C4 -104°; C3-C4-C5-C6 116°; C4-C5-C6-C7 106°,0.24
3,Br1-C2-C3-C4 -103°; C3-C4-C5-C6 -114°; C4-C5-C6-C7 -132°,2.57
4,Br1-C2-C3-C4 -100°; C3-C4-C5-C6 -119°; C4-C5-C6-C7 -113°,2.91
5,Br1-C2-C3-C4 -103°; C3-C4-C5-C6 -117°; C4-C5-C6-C7 -104°,3.15

### C#CCC(C)(C)c1ncncn1

conformer,shape,energy above the lowest (kJ/mol)
1,C2-C3-C4-C5 -63°; C3-C4-C7-N8 -130°,0.00
2,C2-C3-C4-C5 61°; C3-C4-C7-N8 180°,1.10
3,C2-C3-C4-C5 -61°; C3-C4-C7-N8 -88°,4.04